Computed tautomers (isolated molecules, 298.15 K, machine-learned potential, ±3 kJ/mol):

tautomer A: tautomer B, ΔH (A to B) (kJ/mol), ΔG (A to B) (kJ/mol), B at equilibrium (%)
CC(=O)Nc1cccc(S(=O)(=O)NCF)c1: CC(O)=Nc1cccc(S(=O)(=O)NCF)c1, 38, 42, <1
CC(=O)Nc1cccc(S(=O)(=O)NCF)c1: C=C(O)Nc1cccc(S(=O)(=O)NCF)c1, 103, 104, <1
CSc1cccc(C(=O)CCl)c1: CSc1cccc(C(O)=CCl)c1, 27, 28, <1
CC(=O)NC1CC(C(N)=O)CCC1=O: C=C(O)NC1CC(C(N)=O)CC=C1O, 165, 163, <1
CC(=O)NC1CC(C(N)=O)CCC1=O: CC(O)=NC1CC(=C(N)O)CC=C1O, 213, 211, <1
CC(=O)NC1CC(C(N)=O)CCC1=O: C=C(O)NC1CC(=C(N)O)CC=C1O, 261, 258, <1
CC(=O)NC1CC(C(N)=O)CCC1=O: CC(O)=NC1CC(C(N)=O)CCC1=O, 62, 66, <1
CSC1CCN(NC(C)=O)C(=O)C1: C=C(O)NN1CCC(SC)CC1=O, 97, 99, <1
CSC1CCN(NC(C)=O)C(=O)C1: CSC1CCN(N=C(C)O)C(=O)C1, 22, 27, <1
CSC1CCN(NC(C)=O)C(=O)C1: CSC1C=C(O)N(N=C(C)O)CC1, 110, 114, <1
CSC1CCN(NC(C)=O)C(=O)C1: C=C(O)NN1CCC(SC)C=C1O, 177, 182, <1
O=C(NC[N+](=O)[O-])c1cccc(O)c1: O=C1C=CC=C(C(=O)NC[N+](=O)[O-])C1, 78, 75, <1
O=C(NC[N+](=O)[O-])c1cccc(O)c1: O=C1C=CC=C(C(=O)NC=[N+]([O-])O)C1, 119, 114, <1
O=C(NC[N+](=O)[O-])c1cccc(O)c1: O=C(NC=[N+]([O-])O)c1cccc(O)c1, 43, 42, <1
O=C(NC[N+](=O)[O-])c1cccc(O)c1: O=C1C=CC=C(C(O)=NC[N+](=O)[O-])C1, 126, 125, <1